Conformers of O=C(O)C[C@@H](O)[C@@H](O)[N+](=O)[O-] (calculated, gas phase, atoms numbered as in the SMILES, hydrogens last, ±0.4 kJ/mol):

conformer,shape,ΔE (kJ/mol)
1,O1-C2-O3-H12 -2°; O1-C2-C4-C5 24°; C2-C4-C5-O6 -49°; C4-C5-O6-H16 43°; C4-C5-C7-O8 -176°; hydrogen bond O6-H···O1 1.89 Å; hydrogen bond O8-H···O6 2.15 Å,0.0
2,O1-C2-O3-H12 -1°; O1-C2-C4-C5 -15°; C2-C4-C5-O6 63°; C4-C5-O6-H16 -62°; C4-C5-C7-O8 -178°; hydrogen bond O6-H···O1 2.05 Å,1.0
3,O1-C2-O3-H12 1°; O1-C2-C4-C5 -7°; C2-C4-C5-O6 171°; C4-C5-O6-H16 64°; C4-C5-C7-O8 -170°; hydrogen bond O6-H···O11 2.23 Å; hydrogen bond O8-H···O6 2.14 Å,3.9
4,O1-C2-O3-H12 0°; O1-C2-C4-C5 -7°; C2-C4-C5-O6 179°; C4-C5-O6-H16 -177°; C4-C5-C7-O8 -177°; hydrogen bond O8-H···O11 1.92 Å,7.6
5,O1-C2-O3-H12 -1°; O1-C2-C4-C5 45°; C2-C4-C5-O6 -52°; C4-C5-O6-H16 38°; C4-C5-C7-O8 -52°; hydrogen bond O6-H···O1 1.92 Å; hydrogen bond O8-H···O11 2.01 Å,9.9